## Electron affinities of radicals, computed (gas phase, 298.15 K, ±2 kJ/mol)

radical: anion, electron affinity (kJ/mol)
[NH]Cc1ccc(N)cc1: [NH-]Cc1ccc(N)cc1, 85.8
[NH]c1ccc(CN)cc1: [NH-]c1ccc(CN)cc1, 164.2